Reaction energies, calculated (gas phase, 298.15 K, ±3 kJ/mol)

reaction: type, ΔH (kJ/mol), ΔG (kJ/mol)
CCC1CN(C(C)=O)CCO1 + ClCl ⇌ CCC1OCCN(C(C)=O)C1Cl + Cl: chlorination of a saturated carbon, -133.4, -129.7
C#CCC(O)C=CC=O + C=CC=C ⇌ C#CCC(O)C1CC=CCC1C=O: Diels-Alder reaction with 1,3-butadiene, -156.3, -92.8
C#CNC(=O)c1c(Br)cnnc1C(=C)CCCO + [H][H] ⇌ C#CNC(=O)c1c(Br)cnnc1C(C)CCCO: hydrogenation of the C=C bond, -118.7, -82.8
NCc1cccc(CCCO)c1 + ClCl ⇌ NCc1cc(CCCO)ccc1Cl + Cl: chlorination of the aromatic ring, -126.3, -122.0
FC(F)(F)c1ccc(C2=CCCC2CCl)cc1 + O ⇌ OCC1CCC=C1c1ccc(C(F)(F)F)cc1 + Cl: exchange of chlorine for hydroxyl, 24.1, 26.6
CC(=O)NN1CCN(Cl)CC1 + C ⇌ CC + O=CNN1CCN(Cl)CC1: exchange of groups with methane, 36.6, 34.4